# Enthalpies of isomers (calculated, gas phase, 298.15 K, machine-learned potential, ±0.4 kcal/mol)

## C9H17BClFN2O5S

isomer: ΔH relative to the lowest isomer listed (kcal/mol)
CO[C@H]1C[C@@H](N(CF)C(N)=O)CCO[C@@](Cl)(B(O)O)S1: 0.0
CO[C@H]1C[C@H](N(CF)C(N)=O)CCO[C@@](Cl)(B(O)O)S1: 3.0
CO[C@H]1C[C@H](N(CF)C(N)=O)CCO[C@](Cl)(B(O)O)S1: 3.1
CO[C@H]1C[C@@H](N(CF)C(N)=O)CCO[C@](Cl)(B(O)O)S1: 6.5

## C8H13NO

C=C(/C=C/C(N)=O)C(C)C: 0.0
C=C(/C=C/[C@H]1CO1)N(C)C: 56.2